Reaction energies (calculated, isolated molecules, 298.15 K, machine-learned potential, ±0.03 eV)

{"reaction": "C=CCOC(=O)C(C)N + Br → CC(N)C(=O)OCCCBr", "type": "addition of hydrogen bromide to the C=C bond", "heat_of_reaction_ev": -0.800, "gibbs_energy_of_reaction_ev": -0.312}
{"reaction": "C=CCOC(=O)C(N)Br + BrBr → NC(Br)C(=O)OCC(Br)CBr", "type": "addition of bromine to the C=C bond", "heat_of_reaction_ev": -1.206, "gibbs_energy_of_reaction_ev": -0.671}